Computed electron affinities of radicals (isolated molecules, 298.15 K, from a machine-learned potential, ±2 kJ/mol)

radical            anion               electron affinity (kJ/mol)
c1nc2c(o1)C[N]CN2  c1nc2c(o1)C[N-]CN2  141
c1nc2c(o1)CNC[N]2  c1nc2c(o1)CNC[N-]2  141